# Computed torsional profiles (gas phase, the rest relaxed at each angle, atoms numbered as in the SMILES, hydrogens last, from a machine-learned potential, ±0.004 eV)

## CC#CCC(=N)O

| C3-C4-C5-N6 angle (degrees) | relative energy (eV) |
| --- | --- |
| -120 | 0.124 |
| -60 | 0.130 |
| 0 | 0.000 |
| 60 | 0.130 |
| 120 | 0.124 |
| 180 | 0.191 |

## CC(C)C=S

| C1-C2-C4-S5 angle (degrees) | relative energy (eV) |
| --- | --- |
| -120 | 0.000 |
| -60 | 0.067 |
| 0 | 0.002 |
| 60 | 0.067 |
| 120 | 0.000 |
| 180 | 0.072 |

## CC(C)(C)c1ccc(-c2ccccc2)s1

| C7-C8-C9-C10 angle (degrees) | relative energy (eV) |
| --- | --- |
| -120 | 0.052 |
| -60 | 0.054 |
| 0 | 0.010 |
| 60 | 0.054 |
| 120 | 0.052 |
| 180 | 0.010 |